Calculated geometry (gas phase, Å, at the energy minimum)

18
C8H8OS
O -1.74 -0.44 -1.08
H 3.11 -1.53 -3.02
H -0.07 0.66 1.54
C -0.96 0.46 0.96
C -2.11 1.44 1.09
H -2.13 0.01 2.78
C -0.78 -0.16 -0.38
H -2.85 -0.63 1.22
H 3.93 -0.51 -0.74
C 0.59 -0.43 -0.84
S 0.79 -1.15 -2.39
C 2.49 -1.14 -2.23
C 1.80 -0.20 -0.24
H -2.67 1.60 0.18
H -1.95 2.29 1.73
C -2.22 0.09 1.71
C 2.89 -0.61 -1.04
H 1.90 0.25 0.74
SMILES: O=C(c1cccs1)C1CC1

39
C12H20N4O3
H 0.87 2.28 -1.38
H -0.97 -2.26 1.01
H -2.32 3.14 0.31
C 1.22 -0.05 -1.98
H -0.67 -0.94 -2.20
H 1.54 -2.07 -0.66
C -0.12 -3.24 -1.25
C -0.76 0.13 -0.30
H 0.24 -3.32 -2.28
C -2.01 2.11 0.52
H -0.18 3.56 -0.79
H 4.06 0.57 4.20
N 1.26 -0.33 3.39
H 0.69 2.54 0.36
H -0.70 -0.01 1.89
O -1.54 -3.15 -1.22
O 1.18 0.31 1.10
N 2.19 -0.21 4.31
N 3.21 0.37 3.72
H 0.22 -4.12 -0.70
H -1.75 -0.35 -0.27
C -0.13 -0.30 1.01
C 1.79 0.20 2.27
C -1.06 1.62 -0.57
C 0.45 -1.98 -0.62
C 0.16 2.54 -0.59
H 2.04 0.19 -1.27
O 1.34 0.17 -3.16
C -1.77 1.72 -1.92
H -2.09 2.74 -2.10
C -0.00 -0.70 -1.37
H -1.11 1.43 -2.74
H 0.70 -2.23 1.56
H -2.91 1.49 0.57
C 0.01 -1.80 0.85
N 3.03 0.65 2.43
H -2.65 1.07 -1.95
H -1.54 2.11 1.50
H -1.90 -3.90 -1.69
SMILES: CC(C)(C)[C@H]1[C@@H](C=O)[C@H](CO)C[C@H]1Oc1nn[nH]n1

50
C17H26N4O2Si
O -0.44 4.04 -1.28
H -2.36 3.24 -2.99
H 1.79 4.36 -6.90
H 2.40 -3.29 1.56
N 1.93 5.08 -6.20
H -1.00 -6.92 3.95
C 0.25 3.94 -4.87
C 1.87 5.35 -3.79
H 1.32 -1.68 -0.16
C 0.80 1.96 -1.04
H -1.68 -6.04 5.31
C -0.90 -6.01 4.55
H 0.31 -3.79 0.47
H 2.89 5.36 -6.16
H -1.32 1.83 -3.06
H 2.51 -0.99 0.95
N 0.28 -3.49 1.43
H 1.40 2.13 -1.92
C 1.53 -1.46 0.90
H 0.06 -6.05 5.06
H -2.76 -3.56 1.97
C -0.66 1.42 1.21
C -0.84 -2.94 4.51
C 0.17 4.25 -2.50
H 1.45 -2.45 2.79
H -1.21 1.16 2.10
C -0.16 2.86 -0.63
C 1.27 5.09 -2.57
H -3.53 -4.27 3.39
H 1.65 5.53 -1.66
N 0.15 -4.64 2.26
C 1.48 -2.72 1.73
C -2.73 -4.41 2.66
H -0.80 -2.06 3.86
H 0.09 -2.98 5.09
H -1.66 -2.81 5.21
H -0.15 3.50 -5.77
C -1.56 2.76 -3.57
H 2.72 6.01 -3.84
H -1.94 2.53 -4.56
H -2.93 -5.32 2.10
C 1.37 4.77 -4.96
C -0.90 2.59 0.52
H -1.66 3.29 0.85
H 1.00 -5.16 2.40
C -0.36 3.66 -3.65
C 0.33 0.56 0.71
O 0.54 -0.58 1.41
Si -1.07 -4.49 3.49
N 1.04 0.81 -0.37
SMILES: Cc1cc(N)ccc1Oc1ccc(OCCNN[Si](C)(C)C)nc1

42
C17H20N4O
H 1.00 -1.33 -4.86
C 0.57 3.13 1.13
H -0.16 0.38 -3.40
H -1.98 0.04 -1.82
H -0.57 0.79 1.44
C 0.01 -0.30 -2.57
H 1.05 -2.15 -0.19
C -0.11 -4.27 -4.04
H 1.77 0.87 3.37
N 0.26 3.91 0.13
H 0.39 -0.20 3.53
H -1.26 -3.25 -0.31
C 0.24 3.78 2.35
C 1.10 -0.49 1.06
H -1.58 -0.85 0.45
C -0.96 -0.01 -1.43
C -0.08 -1.72 -3.05
H 2.12 -0.72 1.37
H -1.20 -4.82 -2.28
O -0.26 5.05 0.71
H -2.48 -2.34 -1.17
C -0.72 -4.01 -2.83
C -0.72 -2.72 -2.31
C 0.49 -1.29 0.19
C -0.90 -1.11 -0.37
H 1.04 -0.11 -2.22
H 1.34 1.70 0.01
H -0.10 -5.27 -4.45
C 0.44 3.28 3.74
C 0.51 0.76 1.65
C 0.71 0.78 3.16
H -1.13 1.80 3.66
N 1.18 1.90 0.98
H 1.51 3.30 3.96
C -1.40 -2.41 -1.00
H -0.75 0.97 -0.99
H -0.05 3.96 4.43
N -0.27 4.94 2.07
N 0.51 -3.32 -4.77
C 0.51 -2.09 -4.26
H -0.01 1.61 5.00
C -0.07 1.85 3.93
SMILES: C(=C/[C@H]1CCCc2nonc2N1)/[C@H]1CCc2cnccc2C1

42
C17H20N4O
H 3.19 -2.30 1.87
H 1.36 -0.70 2.63
C 1.47 -2.71 0.70
C 0.36 0.53 -1.23
H -1.82 3.72 0.43
H 2.34 -0.78 0.08
H -0.23 1.80 -4.39
H 1.36 0.97 -1.14
N 0.18 -3.41 0.76
H -0.60 4.27 -4.24
C 0.36 -0.82 -0.59
C -0.00 0.45 -2.71
C -0.86 -2.30 2.77
H 2.28 -1.51 3.88
C 0.27 -2.19 3.73
C -0.87 -2.84 1.44
H 0.64 -0.28 -3.21
C -0.65 1.44 -0.52
H -1.60 0.90 -0.42
C -1.78 4.97 -1.30
H -0.57 -1.37 -0.64
N -2.08 -2.77 0.96
C -0.55 2.90 -2.59
C 1.41 -1.35 0.03
N -2.07 -1.92 3.05
H 0.46 -3.18 4.15
N -1.45 5.15 -2.59
H 2.22 -3.63 2.48
C -1.53 3.80 -0.61
C 0.15 1.82 -3.37
H 1.21 2.06 -3.44
C 1.55 -1.67 3.09
H 2.10 -3.35 0.09
O -2.84 -2.21 1.96
C -0.90 2.73 -1.25
H -0.12 -3.73 -0.15
H -1.03 0.10 -2.81
H -0.05 -1.55 4.55
H -2.26 5.81 -0.82
C -0.86 4.12 -3.20
C 2.16 -2.62 2.06
H -0.31 1.66 0.50
SMILES: C(=C\[C@H]1CCCc2nonc2N1)/[C@H]1CCc2cnccc2C1

42
C17H20N4O
C -2.17 0.13 -5.46
C -0.56 -0.09 -1.52
H -2.03 -0.70 -6.15
H -0.13 -1.44 -4.67
H 1.02 -0.11 -2.97
C 0.28 0.07 -0.30
C 0.22 -0.77 -2.65
H -2.72 3.09 -3.19
H 1.73 1.46 4.12
H -1.76 1.70 -1.29
C -0.70 -1.09 -3.82
H -0.69 -0.33 3.57
N 3.49 -2.39 3.19
C 0.89 0.84 4.45
H -0.89 -1.04 1.04
C -3.12 2.15 -5.07
N 1.37 -1.62 2.46
C 0.88 -0.28 2.11
C -1.07 1.26 -2.01
H 1.63 -2.14 1.63
C 0.08 0.37 3.25
C 1.40 -0.28 5.35
H -0.43 1.23 2.81
N -2.94 1.12 -5.90
H 0.56 -0.91 5.65
O 4.20 -2.27 4.37
H -3.76 2.95 -5.43
C -2.54 2.23 -3.81
C 0.00 -0.45 0.90
H -1.42 -0.72 -1.27
H 0.69 -1.69 -2.28
H 0.25 1.49 5.05
C 2.43 -1.12 4.69
N 3.54 -1.48 5.26
H -1.37 -1.91 -3.53
C -1.73 1.19 -3.36
H -0.22 1.95 -2.08
C 2.40 -1.70 3.39
H 1.71 0.38 1.84
H 1.84 0.13 6.27
H 1.19 0.66 -0.42
C -1.54 0.10 -4.22
SMILES: C(=C\[C@H]1CCCc2nonc2N1)/[C@@H]1CCc2cnccc2C1